Calculated bonds broken and formed (gas phase, 298.15 K, bond dissociation enthalpies in kcal/mol, ±0.5 kcal/mol):

COC(=O)CCCN(C)C + ClCl → COC(=O)CCCl + CN(C)CCl
Broken: C-C in COC(=O)CCCN(C)C 82.4, Cl-Cl in ClCl 57.8
Formed: C-Cl in COC(=O)CCCl 84.3, C-Cl in CN(C)CCl 81.9
ΔH = 140.2 - 166.2 = -26.0 kcal/mol